Computed bond dissociation enthalpies of ClC1CC1Cl (isolated molecules, 298.15 K, from a machine-learned potential, ±1.7 kJ/mol)

bond: radicals formed | bond dissociation enthalpy (kJ/mol)
- C-Cl: chlorine atom, [Cl] + ClC1[CH]C1 | 377
- C-H: Cl[C]1CC1Cl + hydrogen atom, [H] | 441
- C-H: ClC1[CH]C1Cl + hydrogen atom, [H] | 456